## Effects of one substituent, calculated (isolated molecules, 298.15 K, machine-learned potential, ±2 kJ/mol)

### Bond dissociation enthalpy

substituent: molecule | product | bond dissociation enthalpy (kJ/mol)
cyano: N#CC(C=O)NC(=O)c1ccccc1 | N#CC(C=O)NC(=O)c1cc[c]cc1 + [H] | 473
methoxycarbonyl: COC(=O)C(C=O)NC(=O)c1ccccc1 | COC(=O)C(C=O)NC(=O)c1cc[c]cc1 + [H] | 472
formyl: O=CC(C=O)NC(=O)c1ccccc1 | O=CC(C=O)NC(=O)c1cc[c]cc1 + [H] | 473
methoxy: COC(C=O)NC(=O)c1ccccc1 | COC(C=O)NC(=O)c1cc[c]cc1 + [H] | 473
bromo: O=CC(Br)NC(=O)c1ccccc1 | O=CC(Br)NC(=O)c1cc[c]cc1 + [H] | 473

### Deprotonation enthalpy

substituent: molecule | product | deprotonation enthalpy (kJ/mol)
mercapto: O=C(O)C1CCN(S)C(=O)C1 | O=C(O)[C-]1CCN(S)C(=O)C1 | 1488
methyl: CN1CCC(C(=O)O)CC1=O | CN1CC[C-](C(=O)O)CC1=O | 1505
isopropyl: CC(C)N1CCC(C(=O)O)CC1=O | CC(C)N1CC[C-](C(=O)O)CC1=O | 1509
ethynyl: C#CN1CCC(C(=O)O)CC1=O | C#CN1CC[C-](C(=O)O)CC1=O | 1484
carbamoyl: NC(=O)N1CCC(C(=O)O)CC1=O | NC(=O)N1CC[C-](C(=O)O)CC1=O | 1487

### Proton affinity

substituent: molecule | product | proton affinity (kJ/mol)
phenyl: CCc1cc(-c2ccccc2)on1 | CCc1cc(-c2ccccc2)o[nH+]1 | 910
cyano: CCc1cc(C#N)on1 | CCc1cc(C#N)o[nH+]1 | 823
methoxycarbonyl: CCc1cc(C(=O)OC)on1 | CCc1cc(C(=O)OC)o[nH+]1 | 869
vinyl: C=Cc1cc(CC)no1 | C=Cc1cc(CC)[nH+]o1 | 897
carbamoyl: CCc1cc(C(N)=O)on1 | CCc1cc(C(N)=O)o[nH+]1 | 861